Bond dissociation enthalpy by substituent (computed, isolated molecules, 298.15 K, ±0.02 eV)

| substituent | molecule | product | bond dissociation enthalpy (eV) |
| --- | --- | --- | --- |
| silyl | [SiH3]CSSCOc1ccccc1 | [SiH3]C[S] + [S]COc1ccccc1 | 2.811 |
| phenoxy | c1ccc(OCSSCOc2ccccc2)cc1 | [S]COc1ccccc1 + [S]COc1ccccc1 | 2.858 |
| hydroxymethyl | OCCSSCOc1ccccc1 | OCC[S] + [S]COc1ccccc1 | 2.881 |
| methylthio | CSCSSCOc1ccccc1 | CSC[S] + [S]COc1ccccc1 | 2.883 |
| 4-chlorophenyl | Clc1ccc(CSSCOc2ccccc2)cc1 | [S]Cc1ccc(Cl)cc1 + [S]COc1ccccc1 | 3.038 |

| substituent | molecule | product | bond dissociation enthalpy (eV) |
| --- | --- | --- | --- |
| formyl | O=CCNS(=O)(=O)CC1CC1 | O=CCNS(=O)(=O)[CH]C1CC1 + [H] | 4.195 |
| bromo | O=S(=O)(CC1CC1)NCBr | O=S(=O)([CH]C1CC1)NCBr + [H] | 4.213 |
| H | CNS(=O)(=O)CC1CC1 | CNS(=O)(=O)[CH]C1CC1 + [H] | 4.236 |
| hydroxymethyl | O=S(=O)(CC1CC1)NCCO | O=S(=O)([CH]C1CC1)NCCO + [H] | 4.246 |
| methylsulfonyl | CS(=O)(=O)CNS(=O)(=O)CC1CC1 | CS(=O)(=O)CNS(=O)(=O)[CH]C1CC1 + [H] | 4.258 |

| substituent | molecule | product | bond dissociation enthalpy (eV) |
| --- | --- | --- | --- |
| 2-thienyl | O=CN(Cc1ccc(F)cc1)Cc1cccs1 | O=CN([CH]c1cccs1)Cc1ccc(F)cc1 + [H] | 3.660 |
| carboxy | O=CN(CC(=O)O)Cc1ccc(F)cc1 | O=CN([CH]C(=O)O)Cc1ccc(F)cc1 + [H] | 3.740 |
| chloromethyl | O=CN(CCCl)Cc1ccc(F)cc1 | O=CN([CH]CCl)Cc1ccc(F)cc1 + [H] | 3.982 |
| amino | NCN(C=O)Cc1ccc(F)cc1 | N[CH]N(C=O)Cc1ccc(F)cc1 + [H] | 4.022 |
| H | CN(C=O)Cc1ccc(F)cc1 | [CH2]N(C=O)Cc1ccc(F)cc1 + [H] | 4.082 |